Bonds broken and formed, computed (isolated molecules, 298.15 K, bond dissociation enthalpies in kcal/mol, ±0.4 kcal/mol)

CC#CC=CBr + OO -> CO + OC#CC=CBr
Broken: C-C in CC#CC=CBr 124.1, O-O in OO 50.1
Formed: C-O in CO 91.8, C-O in OC#CC=CBr 120.1
ΔH = 174.2 - 211.9 = -37.7 kcal/mol

CC(C)C=CBr + [H][H] -> C=CC(C)C + Br
Broken: C-Br in CC(C)C=CBr 80.9, H-H in [H][H] 104.1
Formed: C-H in C=CC(C)C 111.0, Br-H in Br 87.2
ΔH = 185.0 - 198.2 = -13.2 kcal/mol

FC=CBr + N -> NF + C=CBr
Broken: F-C in FC=CBr 120.5, N-H in N 107.2
Formed: F-N in NF 69.7, C-H in C=CBr 110.1
ΔH = 227.7 - 179.8 = 47.9 kcal/mol